Heats of reaction, calculated (gas phase, 298.15 K, machine-learned potential, ±2 kJ/mol)

{"reaction": "FCNCBr + chlorine, ClCl ⇌ FCNC(Cl)Br + hydrogen chloride, Cl", "type": "chlorination of a saturated carbon", "heat_of_reaction_kj_per_mol": -106}
{"reaction": "FCNCBr + ammonia, N ⇌ NCNCF + hydrogen bromide, Br", "type": "exchange of bromine for amino", "heat_of_reaction_kj_per_mol": 10}
{"reaction": "FCNCBr + chlorine, ClCl ⇌ FC(Cl)NCBr + hydrogen chloride, Cl", "type": "chlorination of a saturated carbon", "heat_of_reaction_kj_per_mol": -123}
{"reaction": "FCNCBr + hydrogen chloride, Cl ⇌ FCNCCl + hydrogen bromide, Br", "type": "exchange of bromine for chlorine", "heat_of_reaction_kj_per_mol": 8}
{"reaction": "O=C1CC(O)CCN1F + chlorine, ClCl ⇌ O=C1CC(O)(Cl)CCN1F + hydrogen chloride, Cl", "type": "chlorination of a saturated carbon", "heat_of_reaction_kj_per_mol": -140}
{"reaction": "O=C1CC(O)CCN1F + chlorine, ClCl ⇌ O=C1CC(O)C(Cl)CN1F + hydrogen chloride, Cl", "type": "chlorination of a saturated carbon", "heat_of_reaction_kj_per_mol": -122}
{"reaction": "O=C1CC(O)CCN1F ⇌ O=C1C=CCCN1F + water, O", "type": "loss of water", "heat_of_reaction_kj_per_mol": 39}
{"reaction": "O=C1CC(O)CCN1F ⇌ O=C1CC=CCN1F + water, O", "type": "loss of water", "heat_of_reaction_kj_per_mol": 47}
{"reaction": "O=C1CC(O)CCN1F ⇌ O=C1CCN(F)C(=O)C1 + hydrogen, [H][H]", "type": "loss of hydrogen from the alcohol", "heat_of_reaction_kj_per_mol": 74}
{"reaction": "CS(=O)(=O)C1C(=O)NC(=O)C1CCl ⇌ C=C1C(=O)NC(=O)C1S(C)(=O)=O + hydrogen chloride, Cl", "type": "loss of hydrogen chloride", "heat_of_reaction_kj_per_mol": 59}
{"reaction": "CS(=O)(=O)C1C(=O)NC(=O)C1CCl + methane, C ⇌ CC1C(=O)NC(=O)C1S(C)(=O)=O + chloromethane, CCl", "type": "exchange of groups with methane", "heat_of_reaction_kj_per_mol": 17}
{"reaction": "CS(=O)(=O)C1C(=O)NC(=O)C1CCl + water, O ⇌ CS(=O)(=O)C1C(=O)NC(=O)C1CO + hydrogen chloride, Cl", "type": "exchange of chlorine for hydroxyl", "heat_of_reaction_kj_per_mol": 19}
{"reaction": "CS(=O)(=O)C1C(=O)NC(=O)C1CCl + chlorine, ClCl ⇌ CS(=O)(=O)C1C(=O)NC(=O)C1(Cl)CCl + hydrogen chloride, Cl", "type": "chlorination of a saturated carbon", "heat_of_reaction_kj_per_mol": -83}
{"reaction": "CS(=O)(=O)C1C(=O)NC(=O)C1CCl + chlorine, ClCl ⇌ CS(=O)(=O)C1(Cl)C(=O)NC(=O)C1CCl + hydrogen chloride, Cl", "type": "chlorination of a saturated carbon", "heat_of_reaction_kj_per_mol": -89}
{"reaction": "COC(=O)CC(=O)O + methylamine, CN ⇌ CNC(=O)CC(=O)OC + water, O", "type": "condensation of the acid with methylamine", "heat_of_reaction_kj_per_mol": -39}
{"reaction": "COC(=O)CC(=O)O ⇌ methyl acetate, COC(C)=O + carbon dioxide, O=C=O", "type": "loss of carbon dioxide", "heat_of_reaction_kj_per_mol": -41}
{"reaction": "COC(=O)CC(=O)O + methane, C ⇌ propionic acid, CCC(=O)O + methyl formate, COC=O", "type": "exchange of groups with methane", "heat_of_reaction_kj_per_mol": 26}
{"reaction": "COC(=O)CC(=O)O + methanol, CO ⇌ COC(=O)CC(=O)OC + water, O", "type": "esterification with methanol", "heat_of_reaction_kj_per_mol": -19}
{"reaction": "COC(=O)CC(=O)O + methane, C ⇌ acetic acid, CC(=O)O + methyl acetate, COC(C)=O", "type": "exchange of groups with methane", "heat_of_reaction_kj_per_mol": -3}
{"reaction": "COC(=O)CC(=O)O + water, O ⇌ methanol, CO + malonic acid, O=C(O)CC(=O)O", "type": "hydrolysis of the C(=O)-O bond", "heat_of_reaction_kj_per_mol": 23}
{"reaction": "COC(=O)CC(=O)O + chlorine, ClCl ⇌ COC(=O)C(Cl)C(=O)O + hydrogen chloride, Cl", "type": "chlorination of a saturated carbon", "heat_of_reaction_kj_per_mol": -87}
{"reaction": "COC(=O)CC(=O)O + chlorine, ClCl ⇌ O=C(O)CC(=O)OCCl + hydrogen chloride, Cl", "type": "chlorination of a saturated carbon", "heat_of_reaction_kj_per_mol": -114}